Electron affinities of radicals, calculated (gas phase, 298.15 K, from a machine-learned potential, ±1.9 kJ/mol):

radical: anion; electron affinity (kJ/mol)
O=C(O)C1=CC=N[N]1: O=C(O)c1ccn[n-]1; 351
[O]C(=O)c1ccn[nH]1: O=C([O-])c1ccn[nH]1; 391